Calculated positions (Å), displacements from the relaxed shape (Å), forces (eV/Å, ±0.009) and work on the way back, half of force times distance (eV), distorted molecules. Atoms in the order of the SMILES, hydrogens last

O=C(O)CC(=O)C[C@@H](O)CF

20
positions, displacements, forces, work
O 0.10 1.56 -2.16 0.03 0.00 -0.03 -1.01 0.16 0.17 0.02
C -1.07 1.69 -1.84 0.01 0.00 -0.03 1.67 -0.87 1.34 0.01
O -2.00 2.17 -2.62 0.03 0.00 0.01 -0.81 0.51 -1.08 0.02
C -1.64 1.31 -0.46 0.00 -0.03 -0.01 -0.14 2.03 -0.28 0.03
C -0.55 0.89 0.47 -0.01 0.04 0.00 0.92 -2.40 -0.80 0.05
O -0.06 1.58 1.32 0.05 0.01 -0.02 -0.11 0.81 0.44 0.00
C -0.04 -0.56 0.24 0.02 0.00 -0.02 -1.78 0.63 1.02 0.03
C 1.23 -0.83 0.99 0.00 0.03 -0.02 -0.35 -1.19 0.95 0.03
O 1.04 -0.73 2.41 -0.02 0.02 0.00 0.43 -1.05 -0.97 0.01
C 1.66 -2.28 0.78 -0.03 0.00 0.00 2.34 0.77 -0.67 0.04
F 1.86 -2.50 -0.61 -0.03 -0.01 -0.03 -0.39 0.03 1.01 0.01
H -1.60 2.37 -3.49 -0.01 0.00 -0.03 -0.06 -0.06 0.32 0.00
H -2.40 0.57 -0.61 0.01 -0.01 -0.02 -0.25 -0.38 0.06 0.00
H -2.09 2.23 -0.02 0.02 0.00 0.01 0.08 -0.60 -0.46 0.00
H -0.84 -1.26 0.61 0.01 -0.02 0.01 0.61 0.59 -0.22 0.00
H 0.05 -0.74 -0.81 -0.03 -0.01 0.00 0.23 -0.05 -0.70 0.00
H 2.00 -0.18 0.64 -0.01 -0.01 -0.01 0.55 0.47 -0.11 0.00
H 0.83 0.18 2.57 0.01 0.01 0.00 -0.26 1.10 0.24 0.00
H 0.96 -2.97 1.17 0.02 0.01 0.04 -0.73 -0.56 0.10 0.01
H 2.66 -2.44 1.27 0.03 0.02 -0.02 -0.96 0.07 -0.36 0.01

Sum of the work: 0.28 eV. Energy above the relaxed shape: 0.28 eV

C=C/C=N/C(=O)CCO

18
positions, displacements, forces, work
C 3.57 -1.09 0.45 0.00 0.00 0.00 -0.02 0.01 0.01 0.00
C 2.53 -0.32 0.08 0.00 0.00 0.00 0.02 -0.06 0.00 0.00
C 1.19 -0.61 0.55 0.00 0.00 0.00 0.05 0.04 -0.02 0.00
N 0.19 0.10 0.19 0.00 0.00 0.00 0.40 -0.03 0.24 0.00
C -1.07 -0.26 0.77 0.00 0.00 0.00 1.14 0.14 -0.10 0.00
O -1.16 -0.62 1.92 0.00 0.00 0.00 -0.27 0.04 -0.20 0.00
C -2.14 -0.05 -0.21 0.09 0.02 -0.06 -4.35 -0.74 2.90 0.29
C -2.27 1.33 -0.77 0.00 0.00 0.00 0.62 0.42 -0.47 0.00
O -1.29 1.52 -1.76 0.00 0.00 0.00 0.17 0.44 -0.33 0.00
H 3.43 -1.94 1.10 0.00 0.00 0.00 -0.01 0.00 0.00 0.00
H 4.57 -0.88 0.11 0.00 0.00 0.00 0.02 0.01 -0.01 0.00
H 2.66 0.53 -0.57 0.00 0.00 0.00 0.00 0.01 -0.01 0.00
H 1.06 -1.46 1.23 0.00 0.00 0.00 0.00 0.00 0.00 0.00
H -2.16 -0.80 -0.96 0.00 0.00 0.00 0.39 -0.53 -0.85 0.00
H -3.14 -0.27 0.42 0.00 0.00 0.00 1.92 0.41 -1.25 0.00
H -2.19 2.08 0.02 0.00 0.00 0.00 -0.03 -0.04 0.05 0.00
H -3.24 1.46 -1.26 0.00 0.00 0.00 0.01 -0.14 0.05 0.00
H -0.45 1.29 -1.35 0.00 0.00 0.00 -0.04 0.02 -0.02 0.00

Sum of the work: 0.29 eV. Energy above the relaxed shape: 0.31 eV